Computed positions (Å), relaxed molecules. Atoms in the order of the SMILES, hydrogens last

23
C7H14OSi
C 3.268 1.608 -0.825
O 2.642 2.537 0.035
C 2.055 1.913 1.155
C 0.943 1.021 0.804
C 0.031 0.279 0.495
Si -1.356 -0.821 0.013
C -1.554 -2.127 1.325
C -2.902 0.207 -0.128
C -0.933 -1.597 -1.627
H 2.545 0.905 -1.244
H 3.724 2.180 -1.628
H 4.043 1.046 -0.294
H 1.694 2.714 1.796
H 2.809 1.343 1.711
H -0.648 -2.725 1.421
H -2.379 -2.798 1.081
H -1.763 -1.675 2.296
H -3.753 -0.411 -0.422
H -2.781 0.992 -0.876
H -3.143 0.684 0.821
H -0.023 -2.194 -1.553
H -1.739 -2.250 -1.966
H -0.775 -0.834 -2.390

Bonds of each atom but hydrogen, with their lengths:
C1: O2 1.412, H10 1.092, H11 1.086, H12 1.095
O2: C1 1.412, C3 1.410
C3: O2 1.410, C4 1.468, H13 1.088, H14 1.097
C4: C3 1.468, C5 1.216
C5: C4 1.216, Si6 1.835
Si6: C5 1.835, C7 1.862, C8 1.862, C9 1.863
C7: Si6 1.862, H15 1.090, H16 1.091, H17 1.091
C8: Si6 1.862, H18 1.092, H19 1.091, H20 1.089
C9: Si6 1.863, H21 1.091, H22 1.091, H23 1.091

Triple bond: C4#C5

SMILES: COCC#C[Si](C)(C)C


16
C4H9NOS
C -0.783 1.348 -0.282
N -0.199 0.023 -0.439
C 0.434 -0.133 -1.741
C 0.742 -0.205 0.603
O 1.142 -1.554 0.795
C 0.330 -0.937 1.800
S -1.326 -1.521 2.047
H -0.034 2.147 -0.360
H -1.269 1.416 0.690
H -1.530 1.501 -1.056
H -0.316 -0.010 -2.520
H 0.855 -1.133 -1.814
H 1.233 0.604 -1.905
H 1.563 0.514 0.672
H 0.839 -0.754 2.738
H -1.682 -1.308 0.772

Bonds of each atom but hydrogen, with their lengths:
C1: N2 1.456, H8 1.098, H9 1.089, H10 1.087
N2: C1 1.456, C3 1.456, C4 1.422
C3: N2 1.456, H11 1.088, H12 1.087, H13 1.099
C4: N2 1.422, O5 1.420, C6 1.462, H14 1.094
O5: C4 1.420, C6 1.432
C6: C4 1.462, O5 1.432, S7 1.773, H15 1.083
S7: C6 1.773, H16 1.341

SMILES: CN(C)[C@@H]1O[C@@H]1S